Deprotonation enthalpies, calculated (gas phase, 298.15 K, ±0.4 kcal/mol)

**NNc1ccno1**

ion formed: atom, deprotonation enthalpy (kcal/mol)
N[N-]c1ccno1: N, 352.1
[NH-]Nc1ccno1: N, 373.2

**NNc1ccsc1S(N)(=O)=O**

[NH-]S(=O)(=O)c1sccc1NN: N, 337.2
N[N-]c1ccsc1S(N)(=O)=O: N, 342.8

**NNc1ccsn1**

[NH-]Nc1ccsn1: N, 378.9